Computed conformers (isolated molecules, atoms numbered as in the SMILES, hydrogens last, from a machine-learned potential, ±0.1 kcal/mol)

**CN([C@H]1CCCC[C@H]2CCNC[C@H]2C1)[C@@H]1CCO[C@@H](CCO)C1**

| conformer | shape | ΔE (kcal/mol) |
| --- | --- | --- |
| 1 | C1-N2-C3-C4 171°; C1-N2-C15-C16 65°; O18-C19-C20-C21 -59°; C19-C20-C21-O22 68°; C20-C21-O22-H57 -51°; C7 on C8 axial; C14 on C13 equatorial; N2 on C15 equatorial; C20 on C19 axial; hydrogen bond O22-H···O18 2.00 Å | 0.00 |
| 2 | C1-N2-C3-C4 -72°; C1-N2-C15-C16 176°; O18-C19-C20-C21 -57°; C19-C20-C21-O22 -65°; C20-C21-O22-H57 169°; C7 on C8 axial; C14 on C13 equatorial; N2 on C15 equatorial; C20 on C19 axial | 1.81 |
| 3 | C1-N2-C3-C4 -80°; C1-N2-C15-C16 59°; O18-C19-C20-C21 -61°; C19-C20-C21-O22 72°; C20-C21-O22-H57 -42°; hydrogen bond O22-H···O18 1.97 Å | 3.80 |
| 4 | C1-N2-C3-C4 -179°; C1-N2-C15-C16 80°; O18-C19-C20-C21 68°; C19-C20-C21-O22 -63°; C20-C21-O22-H57 25°; hydrogen bond O22-H···O18 1.95 Å | 4.57 |
| 5 | C1-N2-C3-C4 -72°; C1-N2-C15-C16 -61°; O18-C19-C20-C21 -158°; C19-C20-C21-O22 -73°; C20-C21-O22-H57 -178°; C7 on C8 axial; C14 on C13 equatorial; N2 on C15 equatorial; C20 on C19 axial | 4.86 |

**CO/C=C\C=C/[Si](C)(C)C**

| conformer | shape | ΔE (kcal/mol) |
| --- | --- | --- |
| 1 | C1-O2-C3-C4 -172°; C3-C4-C5-C6 180°; C5-C6-Si7-C8 -179° | 0.00 |
| 2 | C1-O2-C3-C4 2°; C3-C4-C5-C6 180°; C5-C6-Si7-C8 -62° | 2.77 |
| 3 | C1-O2-C3-C4 -180°; C3-C4-C5-C6 -45°; C5-C6-Si7-C8 -22° | 3.47 |
| 4 | C1-O2-C3-C4 -170°; C3-C4-C5-C6 -46°; C5-C6-Si7-C8 -21° | 3.49 |